Distorted molecules: calculated positions (bohr) and forces (hartree/bohr, ±0.00018); atoms in the order of the SMILES, hydrogens last

**N#Cc1ccc(COC(=O)OCC(N)=O)cc1**

Energy above the relaxed shape: 0.0108 hartree

atom x y z Fx Fy Fz
N1 1.997 11.229 -2.204 -0.0001 0.0010 0.0004
C2 1.215 9.190 -2.333 0.0027 0.0002 -0.0025
C3 0.255 6.659 -2.492 -0.0205 0.0066 0.0243
C4 -1.716 5.978 -0.744 0.0494 -0.0891 -0.0927
C5 -2.576 3.422 -1.015 -0.0004 0.0308 0.0144
C6 -1.605 1.750 -2.804 0.0011 0.0055 0.0012
C7 -2.555 -0.918 -2.957 -0.0001 0.0005 0.0009
O8 -0.891 -2.625 -1.627 0.0001 -0.0001 -0.0003
C9 -1.282 -2.742 0.857 -0.0002 0.0002 -0.0006
O10 -2.917 -1.683 2.021 -0.0004 0.0002 0.0004
O11 0.468 -4.265 1.840 0.0006 -0.0004 0.0002
C12 0.292 -4.584 4.523 -0.0003 0.0002 0.0005
C13 2.445 -6.222 5.456 -0.0006 0.0004 -0.0004
N14 4.057 -7.093 3.684 0.0000 0.0001 -0.0001
O15 2.614 -6.670 7.700 0.0001 -0.0002 0.0004
C16 0.300 2.555 -4.437 0.0006 0.0006 -0.0002
C17 1.238 4.998 -4.292 -0.0048 -0.0014 0.0043
H18 -2.401 7.176 0.529 -0.0270 0.0475 0.0502
H19 -4.033 2.786 0.267 -0.0007 -0.0028 -0.0007
H20 -2.524 -1.601 -4.892 0.0000 0.0002 0.0001
H21 -4.448 -1.085 -2.180 -0.0002 0.0000 0.0000
H22 -1.491 -5.482 5.018 0.0003 0.0000 -0.0001
H23 0.387 -2.760 5.466 0.0001 -0.0003 -0.0002
H24 5.515 -8.162 4.250 0.0003 -0.0003 0.0000
H25 3.841 -6.638 1.859 0.0000 0.0001 0.0000
H26 1.052 1.262 -5.829 0.0001 -0.0001 -0.0001
H27 2.710 5.629 -5.556 -0.0001 0.0007 0.0005

**C/N=C(\[SiH3])CCC#N**

Energy above the relaxed shape: 0.0721 hartree

atom x y z Fx Fy Fz
C1 0.923 -3.226 -3.235 -0.0047 -0.0744 -0.0105
N2 0.394 -2.102 -0.838 0.0131 -0.0493 0.0001
C3 0.077 0.206 -0.637 -0.0160 0.0499 0.0086
Si4 0.128 2.494 -3.391 -0.1165 0.0345 0.0535
C5 -0.388 1.345 1.944 -0.0070 0.0779 -0.0044
C6 -0.365 -0.616 4.169 -0.0259 0.0337 -0.0591
C7 -0.678 0.488 6.534 -0.0102 0.0636 0.0833
N8 -1.082 1.787 8.315 0.0116 -0.0387 -0.0428
H9 2.694 -4.460 -3.183 -0.0119 0.0301 0.0021
H10 0.841 -2.098 -4.983 0.0013 0.0008 0.0086
H11 -0.411 -4.974 -3.458 0.0108 0.0372 0.0002
H12 -0.382 5.252 -2.299 0.0064 -0.0292 -0.0112
H13 -2.013 1.891 -5.209 0.0108 0.0023 0.0090
H14 2.237 2.420 -4.548 0.0997 -0.0027 -0.0547
H15 1.115 3.035 2.002 -0.0194 -0.0418 0.0125
H16 -2.157 2.894 1.849 0.0341 -0.0525 0.0058
H17 1.148 -1.765 3.833 0.0495 -0.0261 0.0037
H18 -1.876 -1.864 3.830 -0.0258 -0.0153 -0.0047